# Calculated geometry and vibrations (gas phase, Å, at the energy minimum)

## O=S(=O)(N[C@]12COCC[C@H]1CCSC2)c1ccncc1, C13H18N2O3S2

38
C13H18N2O3S2
H 2.95 -4.08 1.88
C -0.19 1.95 0.05
C -0.66 -3.57 0.81
N 1.30 -4.94 1.01
H 1.61 -0.14 0.37
C 0.86 2.83 -0.64
H -0.78 -0.44 -2.42
O -2.12 -1.27 2.16
S -0.82 -0.97 1.66
N -1.06 -0.39 0.16
H 2.93 2.68 -1.27
H 1.23 -0.96 -1.16
H 0.14 1.81 1.08
H -1.67 3.38 -1.94
C -0.21 0.55 -0.58
H -2.22 2.03 0.76
H 0.97 3.76 -0.08
C 0.03 -4.76 0.64
O 0.08 -0.13 2.38
C -2.24 2.74 -1.26
H 1.86 -1.87 2.29
H 2.59 1.95 0.31
H -1.70 -3.48 0.51
C 0.01 -2.51 1.40
C 1.32 -2.67 1.81
H -2.04 -0.34 -0.07
H -0.46 -5.61 0.18
C 2.20 2.11 -0.70
H -3.23 3.17 -1.16
S -2.49 1.14 -2.07
H -1.46 3.60 0.54
H -0.15 1.20 -2.64
H 0.56 3.09 -1.65
O 2.07 0.87 -1.37
C 1.22 -0.00 -0.65
C -0.78 0.57 -2.01
C -1.57 2.61 0.09
C 1.92 -3.91 1.58

Harmonic vibrations (cm^-1): 18, 37, 43, 88, 109, 125, 161, 177, 182, 227, 232, 281, 303, 312, 314, 332, 375, 379, 396, 399, 415, 450, 462, 472, 522, 532, 575, 597, 627, 653, 672, 690, 728, 741, 747, 782, 828, 832, 861, 875, 890, 916, 941, 954, 981, 986, 1002, 1005, 1007, 1016, 1056, 1083, 1088, 1100, 1109, 1118, 1131, 1138, 1165, 1177, 1198, 1212, 1231, 1238, 1238, 1254, 1265, 1292, 1306, 1324, 1327, 1348, 1352, 1370, 1384, 1386, 1406, 1408, 1427, 1435, 1440, 1464, 1478, 1488, 1496, 1501, 1513, 1517, 1611, 1625, 2992, 3016, 3030, 3038, 3054, 3062, 3068, 3079, 3089, 3098, 3114, 3116, 3134, 3180, 3183, 3211, 3218, 3506
Zero-point energy: 194.6 kcal/mol
Entropy at 298.15 K (vibrations below 60 cm^-1 counted as 60): 557.4 J/(mol K)
Rotational constants (GHz): 0.507, 0.209, 0.189

## C[Si](C)(C)[C@H]1c2ncnnc2[C@H]1Cl, C8H12ClN3Si

25
C8H12ClN3Si
H 2.66 -2.23 -1.20
C 0.80 2.00 0.21
H 0.72 -2.63 1.29
C -1.13 1.17 0.12
H -1.59 -1.68 -1.24
N -2.39 0.84 0.22
C -2.95 1.52 1.26
C 2.39 -1.17 -1.19
N -1.08 2.74 1.93
C 0.51 -1.56 1.24
H 2.46 -0.80 -2.21
N -2.39 2.40 2.08
Cl 2.23 1.60 1.17
H 1.05 2.88 -0.37
H -3.99 1.33 1.46
H -0.40 -2.95 -1.55
H -0.51 -1.56 -2.63
H 1.21 -1.05 1.90
C 0.13 0.85 -0.66
H -0.50 -1.40 1.62
Si 0.66 -0.97 -0.52
H 3.12 -0.64 -0.58
H 0.07 1.10 -1.72
C -0.57 -1.88 -1.59
C -0.51 2.10 0.95

Harmonic vibrations (cm^-1): 45, 54, 91, 112, 139, 140, 152, 170, 171, 178, 215, 218, 236, 304, 339, 376, 485, 562, 569, 608, 652, 687, 698, 708, 718, 757, 767, 786, 816, 845, 872, 874, 891, 927, 962, 966, 975, 1114, 1138, 1160, 1207, 1214, 1259, 1264, 1291, 1292, 1299, 1364, 1423, 1456, 1462, 1463, 1468, 1470, 1480, 1606, 1634, 3026, 3030, 3031, 3057, 3106, 3108, 3111, 3113, 3124, 3130, 3132, 3209
Zero-point energy: 119.1 kcal/mol
Entropy at 298.15 K (vibrations below 60 cm^-1 counted as 60): 505.2 J/(mol K)
Rotational constants (GHz): 0.894, 0.545, 0.394

## NC[C@H](F)C(=O)O, C3H6FNO2

13
C3H6FNO2
C 1.39 0.27 -0.89
H -1.46 1.02 1.00
F 0.98 0.62 1.42
C -0.62 -0.73 0.36
H -2.38 0.23 -0.10
H -0.77 -1.41 -0.48
H 1.48 -1.18 0.67
H -0.25 1.20 -1.00
H -0.86 -1.27 1.28
C 0.85 -0.34 0.41
O 2.45 -0.07 -1.34
O 0.61 1.18 -1.48
N -1.43 0.47 0.15

Harmonic vibrations (cm^-1): 66, 171, 233, 295, 307, 365, 409, 578, 728, 768, 857, 877, 938, 961, 1008, 1046, 1120, 1189, 1297, 1318, 1366, 1385, 1424, 1496, 1505, 1654, 1836, 3040, 3104, 3126, 3328, 3525, 3612
Zero-point energy: 64.2 kcal/mol
Entropy at 298.15 K (vibrations below 60 cm^-1 counted as 60): 346.1 J/(mol K)
Rotational constants (GHz): 3.950, 2.187, 1.805